Calculated bond lengths and angles (isolated molecules, atoms numbered as in the SMILES, hydrogens last)

CC(=O)CNC(=O)[C@H](N)C(C)=O:

| bond | length (Å) |
| --- | --- |
| C1-C2 | 1.503 |
| C2=O3 | 1.208 |
| C2-C4 | 1.527 |
| C4-N5 | 1.431 |
| N5-C6 | 1.349 |
| C6=O7 | 1.220 |
| C6-C8 | 1.525 |
| C8-N9 | 1.447 |
| C8-C10 | 1.541 |
| C10-C11 | 1.497 |
| C10=O12 | 1.211 |

| angle | value (degrees) |
| --- | --- |
| C1-C2-O3 | 122.9 |
| C1-C2-C4 | 115.5 |
| O3-C2-C4 | 121.5 |
| C2-C4-N5 | 112.7 |
| C4-N5-C6 | 118.7 |
| N5-C6-O7 | 123.3 |
| N5-C6-C8 | 114.6 |
| O7-C6-C8 | 122.0 |
| C6-C8-N9 | 112.6 |
| C6-C8-C10 | 109.6 |
| N9-C8-C10 | 109.0 |
| C8-C10-C11 | 118.6 |
| C8-C10-O12 | 118.7 |
| C11-C10-O12 | 122.7 |

CC(=O)OC[C@H](CN)c1ccc(C(F)(F)F)cc1:

| bond | length (Å) |
| --- | --- |
| C1-C2 | 1.499 |
| C2=O3 | 1.205 |
| C2-O4 | 1.345 |
| O4-C5 | 1.436 |
| C5-C6 | 1.521 |
| C6-C7 | 1.534 |
| C7-N8 | 1.461 |
| C6-C9 | 1.510 |
| C9:C10 | 1.395 |
| C10:C11 | 1.389 |
| C11:C12 | 1.389 |
| C12-C13 | 1.498 |
| C13-F14 | 1.338 |
| C13-F15 | 1.342 |
| C13-F16 | 1.337 |
| C12:C17 | 1.391 |
| C17:C18 | 1.389 |
| C18:C9 | 1.397 |

| angle | value (degrees) |
| --- | --- |
| C1-C2-O3 | 125.5 |
| C1-C2-O4 | 110.9 |
| O3-C2-O4 | 123.6 |
| C2-O4-C5 | 115.8 |
| O4-C5-C6 | 112.3 |
| C5-C6-C7 | 109.4 |
| C5-C6-C9 | 113.6 |
| C7-C6-C9 | 111.1 |
| C6-C7-N8 | 111.3 |
| C6-C9-C10 | 119.2 |
| C6-C9-C18 | 122.4 |
| C10-C9-C18 | 118.4 |
| C9-C10-C11 | 121.2 |
| C10-C11-C12 | 119.5 |